**Proton affinities, computed (isolated molecules, 298.15 K, ±0.02 eV)**

C=CCC1CN1C1CC1:

ion formed,atom,proton affinity (eV)
C=CCC1C[NH+]1C1CC1,N,9.938

C=CCC1CN1CC#N:

ion formed,atom,proton affinity (eV)
C=CCC1C[NH+]1CC#N,N,9.356
C=CCC1CN1CC#[NH+],N,8.255

C=CCN1CC1:

ion formed,atom,proton affinity (eV)
C=CC[NH+]1CC1,N,9.748

CC(=O)C1CN1Br:

ion formed,atom,proton affinity (eV)
CC(=O)C1C[NH+]1Br,N,9.039
CC(=[OH+])C1CN1Br,O,8.684

CC(=O)CC1CN1O:

ion formed,atom,proton affinity (eV)
CC(=O)CC1C[NH+]1O,N,9.477
CC(=[OH+])CC1CN1O,O,9.027

CC(=O)CN1CC1:

ion formed,atom,proton affinity (eV)
CC(=O)C[NH+]1CC1,N,9.759

CC(=O)N1CC1C=O:

ion formed,atom,proton affinity (eV)
CC(=[OH+])N1CC1C=O,O,9.020

CC(=O)N1CC1CN:

ion formed,atom,proton affinity (eV)
CC(=O)N1CC1C[NH3+],N,9.896
CC(=[OH+])N1CC1CN,O,9.800

CC(=O)NN1CC1:

ion formed,atom,proton affinity (eV)
CC(=[OH+])NN1CC1,O,9.530
CC(=O)N[NH+]1CC1,N,9.402

CC(=O)NN1CC1CO:

ion formed,atom,proton affinity (eV)
CC(=[OH+])NN1CC1CO,O,9.675
CC(=O)N[NH+]1CC1CO,N,9.589